**Computed vibrations (isolated molecules, harmonic)**

C=CC[C@H]1N[C@H]1Oc1ccccc1, C11H13NO

Frequencies (harmonic, cm-1): 34, 56, 83, 103, 163, 174, 204, 252, 330, 387, 421, 480, 515, 539, 561, 594, 623, 645, 705, 767, 799, 826, 842, 852, 911, 919, 942, 950, 981, 990, 1000, 1016, 1027, 1034, 1048, 1092, 1105, 1145, 1159, 1170, 1178, 1194, 1226, 1264, 1277, 1304, 1327, 1330, 1350, 1360, 1407, 1458, 1471, 1485, 1494, 1533, 1639, 1652, 1692, 3030, 3073, 3144, 3147, 3154, 3157, 3185, 3192, 3204, 3210, 3214, 3242, 3487
Zero-point energy: 571 kJ/mol
Entropy at 298.15 K (vibrations below 60 cm^-1 counted as 60): 450.0 J/(mol K)
Rotational constants (GHz): 2.357, 0.364, 0.342

C=CC[C@H]1N[C@H]1[Si](C)(C)C, C8H17NSi

Frequencies (harmonic, cm-1): 41, 58, 84, 115, 143, 159, 168, 172, 197, 201, 212, 233, 251, 322, 408, 445, 467, 579, 625, 662, 680, 702, 704, 763, 775, 794, 862, 865, 874, 920, 924, 934, 955, 968, 1009, 1024, 1072, 1136, 1160, 1222, 1262, 1282, 1284, 1286, 1292, 1312, 1331, 1370, 1456, 1458, 1463, 1465, 1465, 1472, 1474, 1481, 1492, 1694, 3025, 3026, 3026, 3030, 3075, 3106, 3108, 3109, 3110, 3111, 3116, 3122, 3127, 3138, 3146, 3234, 3510
Zero-point energy: 612 kJ/mol
Entropy at 298.15 K (vibrations below 60 cm^-1 counted as 60): 484.7 J/(mol K)
Rotational constants (GHz): 1.464, 0.832, 0.664

C=CC[C@H]1N[C@H]1c1ccc(C#N)cc1, C12H12N2

Frequencies (harmonic, cm-1): 35, 43, 69, 88, 122, 147, 182, 240, 264, 337, 390, 410, 423, 450, 510, 532, 555, 575, 640, 652, 699, 754, 806, 822, 855, 872, 911, 933, 940, 951, 956, 980, 1003, 1023, 1031, 1040, 1104, 1124, 1127, 1170, 1194, 1208, 1215, 1226, 1263, 1288, 1309, 1319, 1328, 1337, 1414, 1438, 1460, 1475, 1487, 1550, 1610, 1661, 1696, 2280, 3046, 3092, 3134, 3140, 3145, 3148, 3178, 3200, 3209, 3214, 3236, 3534
Zero-point energy: 555 kJ/mol
Entropy at 298.15 K (vibrations below 60 cm^-1 counted as 60): 471.5 J/(mol K)
Rotational constants (GHz): 1.229, 0.381, 0.333

C=CC[C@H]1N[C@H]1c1ccc(OC)cc1, C12H15NO

Frequencies (harmonic, cm-1): 26, 44, 66, 93, 140, 153, 169, 193, 255, 281, 331, 347, 377, 422, 483, 514, 518, 548, 585, 614, 646, 706, 755, 809, 828, 829, 848, 878, 935, 942, 951, 960, 978, 1002, 1028, 1030, 1058, 1083, 1112, 1130, 1137, 1174, 1183, 1187, 1199, 1214, 1228, 1275, 1288, 1301, 1330, 1336, 1343, 1352, 1409, 1446, 1456, 1462, 1477, 1480, 1506, 1518, 1558, 1626, 1666, 1691, 3017, 3021, 3051, 3090, 3134, 3145, 3145, 3155, 3158, 3175, 3178, 3205, 3220, 3241, 3480
Zero-point energy: 646 kJ/mol
Entropy at 298.15 K (vibrations below 60 cm^-1 counted as 60): 481.2 J/(mol K)
Rotational constants (GHz): 1.602, 0.312, 0.304